## Vibrations of N[C@H](C(=O)N1CC[C@@H]2CSCC[C@H]2C1)c1c[nH]c(/C=N\O)n1, C14H21N5O2S (computed, gas phase, harmonic)

Vibrational wavenumbers, cm⁻¹: 18, 29, 34, 52, 65, 92, 102, 125, 152, 179, 183, 229, 239, 257, 262, 273, 293, 315, 330, 341, 354, 381, 392, 407, 416, 445, 472, 486, 516, 541, 594, 626, 638, 657, 677, 687, 697, 731, 774, 776, 800, 810, 836, 845, 858, 892, 904, 915, 916, 928, 946, 976, 989, 1012, 1014, 1025, 1035, 1073, 1090, 1109, 1113, 1114, 1137, 1140, 1164, 1195, 1209, 1216, 1222, 1243, 1257, 1271, 1274, 1296, 1306, 1312, 1319, 1323, 1328, 1338, 1354, 1362, 1376, 1381, 1398, 1401, 1404, 1413, 1426, 1466, 1472, 1477, 1480, 1487, 1489, 1495, 1502, 1523, 1588, 1674, 1700, 1701, 2996, 2997, 3013, 3014, 3024, 3028, 3030, 3034, 3064, 3071, 3078, 3093, 3104, 3150, 3154, 3202, 3301, 3476, 3569, 3662, 3848
Zero-point energy: 226.0 kcal/mol
Entropy at 298.15 K (vibrations below 60 cm^-1 counted as 60): 614.1 J/(mol K)
Rotational constants (GHz): 0.305, 0.197, 0.133